Computed bonds broken and formed (gas phase, 298.15 K, bond dissociation enthalpies in kcal/mol, from a machine-learned potential, ±0.5 kcal/mol)

CSc1nc(Cl)co1 + hydrogen chloride, Cl → ClCSc1nc(Cl)co1 + hydrogen, [H][H]: ΔH 19.6 kcal/mol
  broken: C-H in CSc1nc(Cl)co1 96.3, Cl-H in hydrogen chloride, Cl 103.0
  formed: C-Cl in ClCSc1nc(Cl)co1 75.6, H-H in hydrogen, [H][H] 104.1

CC#CCSCCOC + ammonia, N → CON + CC#CCSCC: ΔH 36.2 kcal/mol
  broken: O-C in CC#CCSCCOC 84.7, N-H in ammonia, N 107.2
  formed: O-N in CON 55.3, C-H in CC#CCSCC 100.4

CC(N)(O)Br + ammonia, N → methylamine, CN + NC(O)Br: ΔH 16.3 kcal/mol
  broken: C-C in CC(N)(O)Br 86.3, N-H in ammonia, N 107.2
  formed: C-N in methylamine, CN 84.2, C-H in NC(O)Br 93.0